Electron affinities of radicals (computed, isolated molecules, 298.15 K, ±0.5 kcal/mol)

{"radical": "N[C](C(=O)O)C(=O)OCF", "anion": "N[C-](C(=O)O)C(=O)OCF", "electron_affinity_kcal_per_mol": 58.7}
{"radical": "NC(C([O])=O)C(=O)OCF", "anion": "NC(C(=O)[O-])C(=O)OCF", "electron_affinity_kcal_per_mol": 94.6}